Bonds broken and formed (calculated, isolated molecules, 298.15 K, bond dissociation enthalpies in kJ/mol, ±2 kJ/mol)

CC(=O)CC(C)=C=O + CCl (chloromethane) → C (methane) + CC(=C=O)CC(=O)CCl; broken H-C in CC(=O)CC(C)=C=O 403.9, C-Cl in CCl (chloromethane) 349.7; formed H-C in C (methane) 438.0, C-Cl in CC(=C=O)CC(=O)CCl 317.9; ΔH 753.6 - 755.9 = -2.3 kJ/mol

COCC#CCC(C)=O + OO (hydrogen peroxide) → CO (methanol) + COCC#CCC(=O)O; broken C-C in COCC#CCC(C)=O 357.5, O-O in OO (hydrogen peroxide) 209.5; formed C-O in CO (methanol) 384.1, C-O in COCC#CCC(=O)O 456.6; ΔH 567.0 - 840.7 = -273.7 kJ/mol

CN(C)C(C#N)CBr + C (methane) → CCC(C#N)N(C)C + Br (hydrogen bromide); broken C-Br in CN(C)C(C#N)CBr 290.5, C-H in C (methane) 438.0; formed C-C in CCC(C#N)N(C)C 380.4, Br-H in Br (hydrogen bromide) 364.7; ΔH 728.5 - 745.1 = -16.6 kJ/mol

NCNCC1CC1 + S (hydrogen sulfide) → SCC1CC1 + NCN; broken C-N in NCNCC1CC1 332.6, S-H in S (hydrogen sulfide) 380.5; formed C-S in SCC1CC1 302.6, N-H in NCN 417.7; ΔH 713.1 - 720.3 = -7.2 kJ/mol